## Computed geometry (isolated molecules, Å, at the energy minimum)

### CC(C)n1ccc(=O)cc1, C8H11NO

Rotational constants (GHz): 3.361, 0.779, 0.731

21
CC(C)n1ccc(=O)cc1 C8H11NO
C 1.545 -0.467 -2.058
C 1.241 0.334 -1.009
N 0.209 0.069 -0.154
C -0.305 -1.901 -1.397
H 1.801 1.231 -0.790
O 1.026 -2.425 -3.283
H -1.621 2.322 1.622
H 1.068 -0.205 2.378
H -0.033 0.966 3.119
H 0.668 1.755 0.901
C 0.781 -1.673 -2.341
H -1.558 2.104 -0.133
H -1.349 -1.215 0.329
H -0.670 -0.523 2.428
C -0.083 0.969 0.970
H -0.927 -2.773 -1.530
H 2.370 -0.215 -2.706
C -1.460 1.598 0.825
C 0.084 0.255 2.303
C -0.545 -1.050 -0.372
H -2.244 0.844 0.897

### COCn1ccc(=O)cc1, C7H9NO2

Rotational constants (GHz): 3.273, 0.789, 0.743

19
COCn1ccc(=O)cc1 C7H9NO2
H 2.538 0.523 -1.527
H 0.464 2.450 0.628
H 3.512 -0.023 -0.143
C -2.084 -1.604 0.369
C -1.472 -0.922 1.504
C 0.715 1.624 -0.032
H -0.523 0.399 -1.967
O -2.857 -2.550 0.491
O 1.983 1.197 0.356
C -0.830 -0.018 -1.018
H -0.146 0.627 2.154
H -1.714 -1.263 2.499
H 0.706 1.962 -1.072
C -1.690 -1.057 -0.924
C 2.505 0.183 -0.488
H -2.099 -1.503 -1.818
N -0.293 0.589 0.086
C -0.622 0.115 1.330
H 1.908 -0.729 -0.428

### Cn1ccc(=O)cc1, C6H7NO

Rotational constants (GHz): 5.607, 1.552, 1.225

15
Cn1ccc(=O)cc1 C6H7NO
C -1.088 1.367 -0.443
C 1.184 1.289 0.431
O 0.133 3.355 -0.048
C 0.082 2.127 -0.024
H 2.093 1.769 0.762
H -1.955 1.906 -0.792
H -1.088 -2.516 0.142
N -0.045 -0.718 0.056
H 1.896 -0.695 0.781
H -1.968 -0.563 -0.700
C -0.070 -2.168 -0.013
C 1.087 -0.061 0.448
H 0.287 -2.527 -0.978
C -1.108 0.014 -0.394
H 0.558 -2.577 0.774

### N#Cn1ccc(=O)cc1, C6H4N2O

Rotational constants (GHz): 5.647, 1.062, 0.894

13
N#Cn1ccc(=O)cc1 C6H4N2O
H -2.136 1.554 -0.059
C 0.924 -0.752 0.406
C 1.330 -0.565 -1.921
H 1.797 -1.386 0.416
C 0.197 -0.450 1.494
H -0.708 0.918 -1.995
N 1.971 -0.837 -2.847
C -1.280 0.911 0.071
H 0.475 -0.851 2.456
N 0.585 -0.248 -0.845
O -1.654 0.708 2.394
C -0.523 0.580 -0.988
C -0.979 0.419 1.417

### NC(=O)n1ccc(=O)cc1, C6H6N2O2

Rotational constants (GHz): 3.824, 0.853, 0.703

16
NC(=O)n1ccc(=O)cc1 C6H6N2O2
H 0.164 -2.451 -1.246
N -0.438 -0.229 -0.134
N -0.781 -2.162 -1.419
C 1.297 1.728 0.988
O -2.520 -1.152 -0.362
H 2.654 1.010 -0.575
O 2.055 2.554 1.481
H -1.882 0.390 1.215
C 0.831 -0.040 -0.648
C 1.676 0.876 -0.138
H 1.085 -0.635 -1.510
C -1.344 -1.204 -0.622
C -0.069 1.513 1.455
H -1.424 -2.899 -1.654
C -0.869 0.582 0.901
H -0.435 2.120 2.268